## Bond lengths and angles (calculated, gas phase, atoms numbered as in the SMILES, hydrogens last)

### C1C[C@@H]2CCN[C@@]2(NC[C@H]2CNSC2)CN1

| bond | length (Å) |
| --- | --- |
| C1-C2 | 1.529 |
| C2-C3 | 1.516 |
| C3-C4 | 1.520 |
| C4-C5 | 1.547 |
| C5-N6 | 1.492 |
| N6-C7 | 1.460 |
| C7-N8 | 1.463 |
| N8-C9 | 1.462 |
| C9-C10 | 1.530 |
| C10-C11 | 1.532 |
| C11-N12 | 1.462 |
| N12-S13 | 1.724 |
| S13-C14 | 1.841 |
| C7-C15 | 1.526 |
| C15-N16 | 1.462 |
| N16-C1 | 1.463 |
| C7-C3 | 1.533 |
| C14-C10 | 1.530 |
| C1-H17 | 1.089 |
| C1-H18 | 1.101 |
| C2-H19 | 1.092 |
| C2-H20 | 1.091 |
| C3-H21 | 1.098 |
| C4-H22 | 1.088 |
| C4-H23 | 1.089 |
| C5-H24 | 1.090 |
| C5-H25 | 1.088 |
| N6-H26 | 1.012 |
| N8-H27 | 1.011 |
| C9-H28 | 1.095 |
| C9-H29 | 1.091 |
| C10-H30 | 1.092 |
| C11-H31 | 1.091 |
| C11-H32 | 1.088 |
| N12-H33 | 1.018 |
| C14-H34 | 1.090 |
| C14-H35 | 1.087 |
| C15-H36 | 1.090 |
| C15-H37 | 1.101 |
| N16-H38 | 1.009 |

| angle | value (degrees) |
| --- | --- |
| C2-C1-N16 | 110.5 |
| C1-C2-C3 | 107.4 |
| C2-C3-C4 | 122.4 |
| C2-C3-C7 | 112.3 |
| C4-C3-C7 | 101.9 |
| C3-C4-C5 | 101.9 |
| C4-C5-N6 | 107.4 |
| C5-N6-C7 | 106.0 |
| N6-C7-N8 | 107.3 |
| N6-C7-C15 | 115.3 |
| N6-C7-C3 | 103.7 |
| N8-C7-C15 | 112.3 |
| N8-C7-C3 | 109.9 |
| C15-C7-C3 | 107.9 |

### C1C[C@@H]2CCN[C@]2(NC[C@@H]2CNSC2)CN1

| bond | length (Å) |
| --- | --- |
| C1-C2 | 1.517 |
| C2-C3 | 1.531 |
| C3-C4 | 1.530 |
| C4-C5 | 1.549 |
| C5-N6 | 1.476 |
| N6-C7 | 1.467 |
| C7-N8 | 1.461 |
| N8-C9 | 1.460 |
| C9-C10 | 1.519 |
| C10-C11 | 1.536 |
| C11-N12 | 1.460 |
| N12-S13 | 1.720 |
| S13-C14 | 1.831 |
| C7-C15 | 1.524 |
| C15-N16 | 1.455 |
| N16-C1 | 1.458 |
| C7-C3 | 1.541 |
| C14-C10 | 1.537 |
| C1-H17 | 1.089 |
| C1-H18 | 1.101 |
| C2-H19 | 1.091 |
| C2-H20 | 1.093 |
| C3-H21 | 1.091 |
| C4-H22 | 1.090 |
| C4-H23 | 1.091 |
| C5-H24 | 1.090 |
| C5-H25 | 1.089 |
| N6-H26 | 1.013 |
| N8-H27 | 1.012 |
| C9-H28 | 1.092 |
| C9-H29 | 1.098 |
| C10-H30 | 1.093 |
| C11-H31 | 1.093 |
| C11-H32 | 1.091 |
| N12-H33 | 1.014 |
| C14-H34 | 1.087 |
| C14-H35 | 1.089 |
| C15-H36 | 1.099 |
| C15-H37 | 1.090 |
| N16-H38 | 1.010 |

| angle | value (degrees) |
| --- | --- |
| C2-C1-N16 | 108.1 |
| C1-C2-C3 | 112.4 |
| C2-C3-C4 | 110.1 |
| C2-C3-C7 | 111.7 |
| C4-C3-C7 | 101.7 |
| C3-C4-C5 | 103.5 |
| C4-C5-N6 | 107.1 |
| C5-N6-C7 | 107.4 |
| N6-C7-N8 | 112.4 |
| N6-C7-C15 | 110.4 |
| N6-C7-C3 | 104.4 |
| N8-C7-C15 | 108.7 |
| N8-C7-C3 | 107.9 |
| C15-C7-C3 | 113.1 |